Computed conformers (isolated molecules, atoms numbered as in the SMILES, hydrogens last, machine-learned potential, ±0.1 kcal/mol)

C=C/C=C/c1cc2[nH]ncc2c2c(C(F)F)c(OCN)ccc12:

| conformer | shape | energy above the lowest (kcal/mol) |
| --- | --- | --- |
| 1 | C1-C2-C3-C4 -179°; C3-C4-C5-C6 42°; C12-C13-C14-F15 59°; C13-C17-O18-C19 -167°; C17-O18-C19-N20 69° | 0.00 |
| 2 | C1-C2-C3-C4 32°; C3-C4-C5-C6 42°; C12-C13-C14-F15 59°; C13-C17-O18-C19 -177°; C17-O18-C19-N20 178° | 2.79 |
| 3 | C1-C2-C3-C4 -179°; C3-C4-C5-C6 41°; C12-C13-C14-F15 60°; C13-C17-O18-C19 172°; C17-O18-C19-N20 76° | 2.89 |
| 4 | C1-C2-C3-C4 179°; C3-C4-C5-C6 -41°; C12-C13-C14-F15 60°; C13-C17-O18-C19 172°; C17-O18-C19-N20 75° | 2.90 |
| 5 | C1-C2-C3-C4 -30°; C3-C4-C5-C6 44°; C12-C13-C14-F15 58°; C13-C17-O18-C19 167°; C17-O18-C19-N20 -68° | 3.33 |

O=C(Oc1nccnn1)c1cncnc1:

| conformer | shape | energy above the lowest (kcal/mol) |
| --- | --- | --- |
| 1 | O1-C2-O3-C4 -2°; C2-O3-C4-N5 -80°; O1-C2-C10-C11 180° | 0.00 |
| 2 | O1-C2-O3-C4 1°; C2-O3-C4-N5 -92°; O1-C2-C10-C11 177° | 0.06 |
| 3 | O1-C2-O3-C4 -121°; C2-O3-C4-N5 -164°; O1-C2-C10-C11 22° | 3.74 |

CC(C)(C)[C@@H]1CCC[C@@H](Br)C1:

| conformer | shape | energy above the lowest (kcal/mol) |
| --- | --- | --- |
| 1 | C1-C2-C5-C6 63°; C2 on C5 equatorial; Br10 on C9 axial | 0.00 |
| 2 | C1-C2-C5-C6 54° | 5.34 |

CC(C)(C)[C@@H]1CCC[C@H](Br)C1:

| conformer | shape | energy above the lowest (kcal/mol) |
| --- | --- | --- |
| 1 | C1-C2-C5-C6 -58°; C2 on C5 equatorial; Br10 on C9 equatorial | 0.00 |
| 2 | C1-C2-C5-C6 -50° | 5.45 |
| 3 | C1-C2-C5-C6 -67° | 6.16 |